Calculated positions (Å) and forces (eV/Å, ±0.009), distorted molecules. Atoms in the order of the SMILES, hydrogens last

C=C/C=C(/SC)C(=O)CF:

Energy above the relaxed shape: 1.25 eV

19
positions, forces
C 2.89 1.31 -1.87 -3.67 -1.33 3.14
C 1.97 1.01 -0.93 1.65 1.95 2.81
C 0.76 0.29 -1.12 -0.75 -1.33 -1.92
C -0.24 -0.04 -0.29 -0.37 0.12 2.63
S -1.71 -0.83 -0.86 0.30 -0.93 0.25
C -1.60 -2.42 0.15 0.08 0.30 -1.51
C -0.20 0.35 1.26 1.47 -0.03 -4.20
O 0.90 0.43 1.76 -1.03 -0.04 1.02
C -1.50 0.82 1.74 -3.14 1.36 0.49
F -1.36 1.38 2.98 -0.02 0.21 0.02
H 3.67 1.87 -1.63 3.14 2.06 0.64
H 2.74 0.86 -2.74 -0.12 -1.38 -4.09
H 2.16 1.39 0.13 -0.41 -0.48 -1.64
H 0.60 -0.09 -2.14 0.13 0.32 0.22
H -2.53 -2.97 -0.11 0.49 0.15 0.11
H -0.69 -3.01 -0.16 -0.99 0.69 0.54
H -1.64 -2.14 1.19 0.28 -0.19 0.39
H -2.29 0.04 1.83 0.84 -0.11 -0.10
H -2.12 1.58 1.03 2.13 -1.35 1.19

CP(C)CP(=O)(O)O:

Energy above the relaxed shape: 0.52 eV

18
positions, forces
C 2.39 -0.29 -0.76 0.00 -0.01 0.04
P 0.61 -0.74 -0.71 0.00 -0.02 -0.08
C -0.04 0.37 -2.01 -0.03 -0.01 -0.03
C 0.13 0.25 0.79 -0.03 0.09 -0.10
P -1.56 -0.08 1.23 -3.69 0.85 -3.92
O -2.64 0.19 0.07 4.03 -1.00 4.38
O -1.58 -1.56 1.81 -0.09 0.16 -0.15
O -1.74 0.78 2.55 -0.08 -0.02 -0.16
H 2.53 0.79 -0.71 0.00 0.00 -0.01
H 2.91 -0.76 0.07 0.00 0.00 -0.01
H 2.82 -0.66 -1.69 -0.01 0.00 0.00
H 0.35 1.38 -1.91 0.01 0.01 0.01
H 0.26 -0.02 -2.99 0.01 0.00 0.01
H -1.12 0.39 -1.95 0.00 -0.01 0.02
H 0.26 1.32 0.62 -0.01 -0.01 0.00
H 0.77 -0.06 1.62 -0.06 -0.01 0.01
H -1.77 -2.20 1.11 -0.02 -0.03 -0.03
H -2.67 0.93 2.76 -0.03 0.02 -0.01